# Bond dissociation enthalpy by substituent, calculated (isolated molecules, 298.15 K, ±2 kJ/mol)

substituent: molecule | product | bond dissociation enthalpy (kJ/mol)
carboxy: CN(C)CNC(=O)OCC(=O)O | CN(C)[CH]NC(=O)OCC(=O)O + [H] | 398.4
chloro: CN(C)CNC(=O)OCCl | CN(C)[CH]NC(=O)OCCl + [H] | 398.6
methoxy: COCOC(=O)NCN(C)C | COCOC(=O)N[CH]N(C)C + [H] | 393.5
mercapto: CN(C)CNC(=O)OCS | CN(C)[CH]NC(=O)OCS + [H] | 393.6
methoxycarbonyl: COC(=O)COC(=O)NCN(C)C | COC(=O)COC(=O)N[CH]N(C)C + [H] | 394.3
methylthio: CSCOC(=O)NCN(C)C | CSCOC(=O)N[CH]N(C)C + [H] | 394.7
methylsulfonyl: CN(C)CNC(=O)OCS(C)(=O)=O | CN(C)[CH]NC(=O)OCS(C)(=O)=O + [H] | 397.1
H: COC(=O)NCN(C)C | COC(=O)N[CH]N(C)C + [H] | 393.3